Binding of pairs of molecules (computed, gas phase, best geometry found, against the relaxed molecules far apart, ±0.1 kcal/mol)

{"pair": "S with CSC", "binding_energy_kcal_per_mol": 3.6, "closest_contact": "H···S 2.59 Å"}